## Conformers, computed (gas phase, atoms numbered as in the SMILES, hydrogens last, from a machine-learned potential, ±0.4 kJ/mol)

### CCO[C@H]1CC[C@H](B(O)O)O[C@@H]1/C=N/OC(C)=O

conformer: shape | relative energy (kJ/mol)
1: C1-C2-O3-C4 178°; C2-O3-C4-C5 106°; C6-C7-B8-O9 -120°; C7-B8-O9-H30 0°; C7-B8-O10-H31 0°; O3 on C4 equatorial; B8 on C7 equatorial; C13 on C12 equatorial; hydrogen bond O9-H···O11 2.12 Å | 0.0
2: C1-C2-O3-C4 176°; C2-O3-C4-C5 77°; C6-C7-B8-O9 56°; C7-B8-O9-H30 1°; C7-B8-O10-H31 -1°; O3 on C4 equatorial; B8 on C7 equatorial; C13 on C12 equatorial; hydrogen bond O10-H···O11 2.12 Å | 4.0
3: C1-C2-O3-C4 82°; C2-O3-C4-C5 95°; C6-C7-B8-O9 -123°; C7-B8-O9-H30 -1°; C7-B8-O10-H31 0°; O3 on C4 equatorial; B8 on C7 equatorial; C13 on C12 equatorial; hydrogen bond O9-H···O11 2.13 Å | 5.7
4: C1-C2-O3-C4 83°; C2-O3-C4-C5 92°; C6-C7-B8-O9 -122°; C7-B8-O9-H30 0°; C7-B8-O10-H31 1°; O3 on C4 equatorial; B8 on C7 equatorial; C13 on C12 equatorial; hydrogen bond O9-H···O11 2.08 Å | 6.7
5: C1-C2-O3-C4 176°; C2-O3-C4-C5 97°; C6-C7-B8-O9 57°; C7-B8-O9-H30 0°; C7-B8-O10-H31 -1°; O3 on C4 equatorial; B8 on C7 equatorial; C13 on C12 equatorial; hydrogen bond O10-H···O11 2.13 Å | 7.4

### CCO[C@H]1CC[C@@H](B(O)O)O[C@H]1/C=N/OC(C)=O

1: C1-C2-O3-C4 180°; C2-O3-C4-C5 81°; C6-C7-B8-O9 122°; C7-B8-O9-H30 0°; C7-B8-O10-H31 -180°; O3 on C4 axial; B8 on C7 equatorial; C13 on C12 equatorial; hydrogen bond O9-H···O11 2.15 Å | 0.0
2: C1-C2-O3-C4 -72°; C2-O3-C4-C5 115°; C6-C7-B8-O9 124°; C7-B8-O9-H30 0°; C7-B8-O10-H31 -180°; O3 on C4 axial; B8 on C7 equatorial; C13 on C12 equatorial; hydrogen bond O9-H···O11 2.13 Å | 5.7
3: C1-C2-O3-C4 173°; C2-O3-C4-C5 76°; C6-C7-B8-O9 -61°; C7-B8-O9-H30 -1°; C7-B8-O10-H31 1°; O3 on C4 axial; B8 on C7 equatorial; C13 on C12 equatorial; hydrogen bond O10-H···O11 2.12 Å | 13.0
4: C1-C2-O3-C4 83°; C2-O3-C4-C5 91°; C6-C7-B8-O9 -58°; C7-B8-O9-H30 0°; C7-B8-O10-H31 0°; O3 on C4 axial; B8 on C7 equatorial; C13 on C12 equatorial; hydrogen bond O10-H···O11 2.13 Å | 16.4